Distorted molecules: calculated positions (Å), displacements from the relaxed shape (Å), forces (meV/Å, ±9) and work on the way back, half of force times distance (meV); atoms in the order of the SMILES, hydrogens last

**O=C(O)CCC(=O)/N=C/c1ccncc1**

| atom | x (Å) | y (Å) | z (Å) | dx (Å) | dy (Å) | dz (Å) | Fx (meV/Å) | Fy (meV/Å) | Fz (meV/Å) | work (meV) |
| --- | --- | --- | --- | --- | --- | --- | --- | --- | --- | --- |
| O1 | -0.541 | 2.466 | -1.089 | 0.000 | 0.000 | 0.000 | -64 | -530 | 23 | 0 |
| C2 | -1.638 | 2.685 | -1.536 | 0.000 | 0.000 | 0.000 | 859 | 1696 | 196 | 0 |
| O3 | -1.987 | 3.997 | -1.790 | 0.086 | 0.072 | 0.029 | -7302 | -6642 | -2376 | 588 |
| C4 | -2.672 | 1.639 | -1.846 | 0.000 | 0.000 | 0.000 | -113 | 429 | -106 | 0 |
| C5 | -2.135 | 0.253 | -1.549 | 0.000 | 0.000 | 0.000 | 56 | 25 | 9 | 0 |
| C6 | -1.817 | 0.116 | -0.077 | 0.000 | 0.000 | 0.000 | 44 | -41 | -18 | 0 |
| O7 | -2.457 | 0.663 | 0.788 | 0.000 | 0.000 | 0.000 | -33 | 26 | 28 | 0 |
| N8 | -0.766 | -0.772 | 0.203 | 0.000 | 0.000 | 0.000 | -15 | 1 | -11 | 0 |
| C9 | 0.282 | -0.284 | 0.735 | 0.000 | 0.000 | 0.000 | 21 | 16 | 12 | 0 |
| C10 | 1.426 | -1.125 | 1.111 | 0.000 | 0.000 | 0.000 | -17 | -1 | -6 | 0 |
| C11 | 1.406 | -2.511 | 0.960 | 0.000 | 0.000 | 0.000 | 8 | 1 | -3 | 0 |
| C12 | 2.524 | -3.232 | 1.348 | 0.000 | 0.000 | 0.000 | 4 | -26 | 8 | 0 |
| N13 | 3.630 | -2.678 | 1.861 | 0.000 | 0.000 | 0.000 | -6 | -22 | -11 | 0 |
| C14 | 3.637 | -1.353 | 1.999 | 0.000 | 0.000 | 0.000 | 1 | 5 | 0 | 0 |
| C15 | 2.568 | -0.537 | 1.643 | 0.000 | 0.000 | 0.000 | 1 | -7 | -1 | 0 |
| H16 | -1.357 | 4.528 | -1.582 | 0.000 | 0.000 | 0.000 | 6595 | 4967 | 2238 | 0 |
| H17 | -2.964 | 1.744 | -2.891 | 0.000 | 0.000 | 0.000 | -15 | 4 | -1 | 0 |
| H18 | -3.551 | 1.854 | -1.241 | 0.000 | 0.000 | 0.000 | -23 | 14 | 6 | 0 |
| H19 | -1.241 | 0.039 | -2.132 | 0.000 | 0.000 | 0.000 | -1 | -1 | 2 | 0 |
| H20 | -2.880 | -0.504 | -1.799 | 0.000 | 0.000 | 0.000 | 2 | 42 | 2 | 0 |
| H21 | 0.376 | 0.787 | 0.922 | 0.000 | 0.000 | 0.000 | -6 | -1 | -1 | 0 |
| H22 | 0.536 | -3.001 | 0.551 | 0.000 | 0.000 | 0.000 | -1 | 2 | 2 | 0 |
| H23 | 2.540 | -4.310 | 1.248 | 0.000 | 0.000 | 0.000 | 0 | 24 | -2 | 0 |
| H24 | 4.539 | -0.922 | 2.413 | 0.000 | 0.000 | 0.000 | 2 | 7 | 3 | 0 |
| H25 | 2.627 | 0.534 | 1.777 | 0.000 | 0.000 | 0.000 | 2 | 9 | 3 | 0 |

Sum of the work: 588 meV. Energy above the relaxed shape: 521 meV

**C=CC/C=C/C=C\C=C\C1CCC1**

| atom | x (Å) | y (Å) | z (Å) | dx (Å) | dy (Å) | dz (Å) | Fx (meV/Å) | Fy (meV/Å) | Fz (meV/Å) | work (meV) |
| --- | --- | --- | --- | --- | --- | --- | --- | --- | --- | --- |
| C1 | 0.305 | 5.243 | 3.849 | 0.026 | -0.076 | -0.029 | -1451 | 4788 | 4518 | 266 |
| C2 | 0.468 | 4.267 | 3.033 | -0.027 | -0.029 | -0.021 | 1600 | -1312 | -2985 | -29 |
| C3 | -0.188 | 2.966 | 3.126 | 0.010 | -0.001 | -0.028 | -242 | -456 | -2737 | -37 |
| C4 | -0.977 | 2.621 | 1.841 | 0.038 | -0.057 | -0.089 | -2785 | 6393 | 4753 | 447 |
| C5 | -0.938 | 1.669 | 1.032 | -0.135 | 0.026 | -0.072 | 6614 | -5939 | 2208 | 603 |
| C6 | -1.601 | 1.359 | -0.098 | -0.001 | -0.045 | -0.014 | -5069 | 12656 | 7898 | 338 |
| C7 | -1.352 | 0.505 | -0.838 | 0.095 | 0.123 | 0.116 | -1740 | -13676 | -15488 | 1822 |
| C8 | -0.497 | -0.654 | -0.836 | -0.032 | 0.025 | 0.030 | -128 | 2785 | 1984 | -67 |
| C9 | -0.337 | -1.652 | -1.620 | 0.026 | 0.011 | 0.153 | -887 | -2925 | -6291 | 509 |
| C10 | 0.615 | -2.808 | -1.702 | -0.008 | -0.040 | 0.016 | -998 | 1292 | 1301 | 11 |
| C11 | 1.539 | -3.024 | -2.867 | 0.032 | 0.024 | 0.096 | -3445 | 2887 | -3448 | 186 |
| C12 | 1.451 | -4.403 | -2.748 | 0.071 | 0.154 | -0.085 | -2129 | -8587 | 3494 | 885 |
| C13 | 0.063 | -4.240 | -1.903 | -0.055 | -0.010 | -0.066 | 1671 | 27 | 761 | 71 |
| H14 | -0.423 | 5.174 | 4.821 | -0.001 | -0.064 | 0.122 | 1705 | -121 | -2541 | 152 |
| H15 | 0.765 | 6.327 | 3.801 | -0.031 | 0.068 | 0.043 | -667 | -2561 | -244 | 82 |
| H16 | 1.150 | 4.315 | 2.163 | -0.049 | -0.091 | -0.073 | -316 | 489 | 562 | 35 |
| H17 | -0.781 | 3.013 | 3.954 | 0.056 | 0.043 | -0.086 | -2204 | -131 | 2044 | 152 |
| H18 | 0.519 | 2.230 | 3.346 | -0.020 | 0.058 | 0.062 | 1339 | -1421 | 14 | 54 |
| H19 | -1.872 | 3.329 | 1.741 | -0.058 | -0.049 | 0.036 | 1290 | -519 | -147 | 27 |
| H20 | -0.065 | 0.899 | 1.360 | -0.066 | -0.055 | 0.027 | -1733 | 1460 | -960 | -4 |
| H21 | -2.342 | 2.130 | -0.284 | 0.043 | 0.004 | -0.006 | -442 | -259 | -458 | 9 |
| H22 | -2.225 | 0.387 | -1.770 | -0.108 | 0.050 | 0.035 | 2608 | 400 | 2092 | 94 |
| H23 | 0.096 | -0.527 | -0.011 | -0.123 | 0.155 | 0.013 | 1999 | -668 | 2120 | 161 |
| H24 | -0.889 | -1.718 | -2.652 | 0.158 | -0.050 | -0.033 | 147 | 681 | 1971 | 38 |
| H25 | 1.229 | -2.718 | -0.853 | -0.026 | -0.051 | -0.021 | 886 | -545 | 1451 | 13 |
| H26 | 1.015 | -2.781 | -3.871 | 0.045 | 0.001 | 0.003 | 566 | 104 | 1463 | -15 |
| H27 | 2.440 | -2.606 | -2.919 | -0.057 | -0.005 | 0.068 | 3592 | 2016 | 95 | 104 |
| H28 | 1.209 | -5.161 | -3.507 | -0.069 | 0.076 | -0.003 | 880 | 834 | -536 | -2 |
| H29 | 2.006 | -5.027 | -1.930 | -0.186 | -0.127 | 0.093 | 184 | 1681 | -1623 | 199 |
| H30 | -0.766 | -4.261 | -2.593 | 0.012 | 0.010 | -0.135 | -503 | -69 | 190 | 16 |
| H31 | -0.022 | -4.858 | -0.953 | 0.039 | -0.079 | -0.038 | -340 | 697 | -1462 | 6 |

Sum of the work: 6128 meV. Energy above the relaxed shape: 5917 meV